## Computed bond lengths and angles of C#C[C@@]1(S(C)(=O)=O)C[C@@H](CN)CCCS1 (gas phase, atoms numbered as in the SMILES, hydrogens last)

bond	length (Å)
C1#C2	1.206
C2-C3	1.454
C3-S4	1.835
S4-C5	1.764
S4=O6	1.433
S4=O7	1.432
C3-C8	1.544
C8-C9	1.528
C9-C10	1.528
C10-N11	1.461
C9-C12	1.534
C12-C13	1.527
C13-C14	1.521
C14-S15	1.811
S15-C3	1.833

angle	value (degrees)
C1-C2-C3	179.0
C2-C3-S4	107.5
C2-C3-C8	112.5
C2-C3-S15	111.8
S4-C3-C8	105.0
S4-C3-S15	105.5
C8-C3-S15	113.9
C3-S4-C5	105.2
C3-S4-O6	106.6
C3-S4-O7	107.0
C5-S4-O6	108.5
C5-S4-O7	108.6
O6-S4-O7	119.9
C3-C8-C9	116.0